# Bond strengths of CSc1cocc1C(C)C (calculated, gas phase, 298.15 K, machine-learned potential, ±0.02 eV)

bond: radicals formed | bond dissociation enthalpy (eV)
C-H: CSc1[c]occ1C(C)C + hydrogen atom ([H]) | 5.203
C-H: CSc1co[c]c1C(C)C + hydrogen atom ([H]) | 5.170
C-C: CSc1[c]coc1 + isopropyl radical (C[CH]C) | 4.742
C-H: [CH2]C(C)c1cocc1SC + hydrogen atom ([H]) | 4.461
C-H: [CH2]Sc1cocc1C(C)C + hydrogen atom ([H]) | 4.092
C-S: C[S] + CC(C)c1[c]coc1 | 4.018
C-H: CSc1cocc1[C](C)C + hydrogen atom ([H]) | 3.825
C-C: C[CH]c1cocc1SC + methyl radical ([CH3]) | 3.373
C-S: methyl radical ([CH3]) + CC(C)c1cocc1[S] | 2.757